Computed effects of one substituent (isolated molecules, 298.15 K, from a machine-learned potential, ±0.02 eV)

Bond dissociation enthalpy:

substituent      molecule                     product                               bond dissociation enthalpy (eV)
H                NCC1CNC(=O)C1                NCC1[CH]NC(=O)C1 + [H]                4.054
acetyl           CC(=O)N1CC(CN)CC1=O          CC(=O)N1[CH]C(CN)CC1=O + [H]          4.121
phenyl           NCC1CC(=O)N(c2ccccc2)C1      NCC1[CH]N(c2ccccc2)C(=O)C1 + [H]      4.045
fluoro           NCC1CC(=O)N(F)C1             NCC1[CH]N(F)C(=O)C1 + [H]             4.169
aminomethyl      NCC1CC(=O)N(CN)C1            NCC1[CH]N(CN)C(=O)C1 + [H]            4.022
methoxy          CON1CC(CN)CC1=O              CON1[CH]C(CN)CC1=O + [H]              4.086
methyl           CN1CC(CN)CC1=O               CN1[CH]C(CN)CC1=O + [H]               4.030
ethynyl          C#CN1CC(CN)CC1=O             C#CN1[CH]C(CN)CC1=O + [H]             4.098
amino            NCC1CC(=O)N(N)C1             NCC1[CH]N(N)C(=O)C1 + [H]             4.056
carboxy          NCC1CC(=O)N(C(=O)O)C1        NCC1[CH]N(C(=O)O)C(=O)C1 + [H]        4.189
methoxycarbonyl  COC(=O)N1CC(CN)CC1=O         COC(=O)N1[CH]C(CN)CC1=O + [H]         4.150
formyl           NCC1CC(=O)N(C=O)C1           NCC1[CH]N(C=O)C(=O)C1 + [H]           4.082
methylthio       CSN1CC(CN)CC1=O              CSN1[CH]C(CN)CC1=O + [H]              4.049
bromo            NCC1CC(=O)N(Br)C1            NCC1[CH]N(Br)C(=O)C1 + [H]            4.076
dimethylamino    CN(C)N1CC(CN)CC1=O           CN(C)N1[CH]C(CN)CC1=O + [H]           4.018
nitro            NCC1CC(=O)N([N+](=O)[O-])C1  NCC1[CH]N([N+](=O)[O-])C(=O)C1 + [H]  4.149
ethyl            CCN1CC(CN)CC1=O              CCN1[CH]C(CN)CC1=O + [H]              3.996
hydroxy          NCC1CC(=O)N(O)C1             NCC1[CH]N(O)C(=O)C1 + [H]             4.034
carbamoyl        NCC1CC(=O)N(C(N)=O)C1        NCC1[CH]N(C(N)=O)C(=O)C1 + [H]        4.139
chloro           NCC1CC(=O)N(Cl)C1            NCC1[CH]N(Cl)C(=O)C1 + [H]            4.111
methylsulfonyl   CS(=O)(=O)N1CC(CN)CC1=O      CS(=O)(=O)N1[CH]C(CN)CC1=O + [H]      4.139
acetamido        CC(=O)NN1CC(CN)CC1=O         CC(=O)NN1[CH]C(CN)CC1=O + [H]         4.041
mercapto         NCC1CC(=O)N(S)C1             NCC1[CH]N(S)C(=O)C1 + [H]             4.034
hydroxymethyl    NCC1CC(=O)N(CO)C1            NCC1[CH]N(CO)C(=O)C1 + [H]            4.071
benzyl           NCC1CC(=O)N(Cc2ccccc2)C1     NCC1[CH]N(Cc2ccccc2)C(=O)C1 + [H]     3.999
acetoxy          CC(=O)ON1CC(CN)CC1=O         CC(=O)ON1[CH]C(CN)CC1=O + [H]         4.104
tert-butyl       CC(C)(C)N1CC(CN)CC1=O        CC(C)(C)N1[CH]C(CN)CC1=O + [H]        4.012
cyclopropyl      NCC1CC(=O)N(C2CC2)C1         NCC1[CH]N(C2CC2)C(=O)C1 + [H]         4.035
isopropyl        CC(C)N1CC(CN)CC1=O           CC(C)N1[CH]C(CN)CC1=O + [H]           4.024
trifluoromethyl  NCC1CC(=O)N(C(F)(F)F)C1      NCC1[CH]N(C(F)(F)F)C(=O)C1 + [H]      4.131
cyano            N#CN1CC(CN)CC1=O             N#CN1[CH]C(CN)CC1=O + [H]             4.170
vinyl            C=CN1CC(CN)CC1=O             C=CN1[CH]C(CN)CC1=O + [H]             4.063

Proton affinity:

substituent       molecule              product                    proton affinity (eV)
fluoro            N=C(CCl)OCF           [NH2+]=C(CCl)OCF           9.236
trifluoromethoxy  N=C(CCl)OCOC(F)(F)F   [NH2+]=C(CCl)OCOC(F)(F)F   9.249
methylsulfonyl    CS(=O)(=O)COC(=N)CCl  CS(=O)(=O)COC(=[NH2+])CCl  9.401
carboxy           N=C(CCl)OCC(=O)O      [NH2+]=C(CCl)OCC(=O)O      9.416
H                 COC(=N)CCl            COC(=[NH2+])CCl            9.439
amino             N=C(CCl)OCN           NCOC(=[NH2+])CCl           9.606